Effects of one substituent, computed (gas phase, 298.15 K, machine-learned potential, ±2 kJ/mol)

**Bond dissociation enthalpy**

| substituent | molecule | product | bond dissociation enthalpy (kJ/mol) |
| --- | --- | --- | --- |
| vinyl | C=CCC(=O)CC | [CH2]C=C + CC[C]=O | 287 |
| 4-nitrophenyl | CCC(=O)Cc1ccc([N+](=O)[O-])cc1 | CC[C]=O + [CH2]c1ccc([N+](=O)[O-])cc1 | 295 |
| carboxy | CCC(=O)CC(=O)O | CC[C]=O + [CH2]C(=O)O | 328 |
| acetamido | CCC(=O)CNC(C)=O | CC[C]=O + [CH2]NC(C)=O | 330 |
| acetoxy | CCC(=O)COC(C)=O | CC[C]=O + [CH2]OC(C)=O | 343 |
| hydroxy | CCC(=O)CO | CC[C]=O + [CH2]O | 345 |
| fluoro | CCC(=O)CF | CC[C]=O + [CH2]F | 349 |
| trifluoromethyl | CCC(=O)CC(F)(F)F | CC[C]=O + [CH2]C(F)(F)F | 349 |
| methyl | CCC(=O)CC | [CH2]C + CC[C]=O | 350 |
| H | CCC(C)=O | CC[C]=O + [CH3] | 353 |
| cyanomethyl | CCC(=O)CCC#N | CC[C]=O + [CH2]CC#N | 356 |
| methylsulfonyl | CCC(=O)CS(C)(=O)=O | CC[C]=O + [CH2]S(C)(=O)=O | 361 |

| substituent | molecule | product | bond dissociation enthalpy (kJ/mol) |
| --- | --- | --- | --- |
| isopropyl | C#CC(NC(=O)c1ccccc1)C(C)C | C#CC(NC(=O)c1[c]cccc1)C(C)C + [H] | 463 |
| methoxy | C#CC(NC(=O)c1ccccc1)OC | C#CC(NC(=O)c1[c]cccc1)OC + [H] | 464 |
| fluoro | C#CC(F)NC(=O)c1ccccc1 | C#CC(F)NC(=O)c1[c]cccc1 + [H] | 464 |
| H | C#CCNC(=O)c1ccccc1 | C#CCNC(=O)c1[c]cccc1 + [H] | 464 |
| hydroxymethyl | C#CC(CO)NC(=O)c1ccccc1 | C#CC(CO)NC(=O)c1[c]cccc1 + [H] | 464 |
| vinyl | C#CC(C=C)NC(=O)c1ccccc1 | C#CC(C=C)NC(=O)c1[c]cccc1 + [H] | 464 |
| trifluoromethyl | C#CC(NC(=O)c1ccccc1)C(F)(F)F | C#CC(NC(=O)c1[c]cccc1)C(F)(F)F + [H] | 464 |
| bromo | C#CC(Br)NC(=O)c1ccccc1 | C#CC(Br)NC(=O)c1[c]cccc1 + [H] | 464 |
| carboxy | C#CC(NC(=O)c1ccccc1)C(=O)O | C#CC(NC(=O)c1[c]cccc1)C(=O)O + [H] | 465 |
| aminomethyl | C#CC(CN)NC(=O)c1ccccc1 | C#CC(CN)NC(=O)c1[c]cccc1 + [H] | 466 |
| methoxycarbonyl | C#CC(NC(=O)c1ccccc1)C(=O)OC | C#CC(NC(=O)c1[c]cccc1)C(=O)OC + [H] | 466 |
| hydroxy | C#CC(O)NC(=O)c1ccccc1 | C#CC(O)NC(=O)c1[c]cccc1 + [H] | 466 |

**Deprotonation enthalpy**

| substituent | molecule | product | deprotonation enthalpy (kJ/mol) |
| --- | --- | --- | --- |
| nitro | CC(=O)NCC(N)C[N+](=O)[O-] | CC(=O)NCC(N)[CH-][N+](=O)[O-] | 1430 |
| formyl | CC(=O)NCC(N)CC=O | CC(=O)NCC(N)[CH-]C=O | 1445 |
| acetyl | CC(=O)CC(N)CNC(C)=O | CC(=O)[CH-]C(N)CNC(C)=O | 1455 |
| methylsulfonyl | CC(=O)NCC(N)CS(C)(=O)=O | CC(=O)NCC(N)[CH-]S(C)(=O)=O | 1492 |
| methoxycarbonyl | COC(=O)CC(N)CNC(C)=O | COC(=O)[CH-]C(N)CNC(C)=O | 1492 |
| carbamoyl | CC(=O)NCC(N)CC(N)=O | CC(=O)NCC(N)[CH-]C(N)=O | 1501 |
| carboxy | CC(=O)NCC(N)CC(=O)O | CC(=O)NCC(N)[CH-]C(=O)O | 1508 |
| cyano | CC(=O)NCC(N)CC#N | CC(=O)NCC(N)[CH-]C#N | 1510 |